**Tautomers, computed (gas phase, 298.15 K, from a machine-learned potential, ±1.9 kJ/mol)**

tautomer A: tautomer B | ΔH (A to B) (kJ/mol) | ΔG (A to B) (kJ/mol) | B at equilibrium (%)
CS(=O)(=O)C(=S)Cc1ccncc1: CS(=O)(=O)C(S)=Cc1ccncc1 | -20.2 | -19.6 | >99
CS(=O)(=O)C(=S)Cc1ccncc1: CS(=O)(=O)C(=S)C=C1C=CNC=C1 | 15.9 | 17.1 | <1
CS(=O)(=O)CC(F)=S: CS(=O)(=O)C=C(F)S | 22.8 | 24.2 | <1
CS(=O)CC(=S)S(C)(=O)=O: CS(=O)C=C(S)S(C)(=O)=O | -0.5 | -2.1 | 70
CS(=O)CC(=S)S(C)=O: CS(=O)C=C(S)S(C)=O | 2.7 | 2.6 | 26